Conformers, calculated (gas phase, atoms numbered as in the SMILES, hydrogens last, from a machine-learned potential, ±0.1 kcal/mol)

CCOC[C@@](C)(C[C@@H](C)C[Si](C)(C)C)c1cc(SC)cs1:

{"conformer": "1", "shape": "C1-C2-O3-C4 180°; C2-O3-C4-C5 -179°; O3-C4-C5-C6 -59°; C4-C5-C7-C8 175°; C5-C7-C8-C9 113°", "relative_energy_kcal_per_mol": 0.00}
{"conformer": "2", "shape": "C1-C2-O3-C4 -72°; C2-O3-C4-C5 -171°; O3-C4-C5-C6 -58°; C4-C5-C7-C8 -175°; C5-C7-C8-C9 89°", "relative_energy_kcal_per_mol": 1.13}
{"conformer": "3", "shape": "C1-C2-O3-C4 179°; C2-O3-C4-C5 -177°; O3-C4-C5-C6 -63°; C4-C5-C7-C8 158°; C5-C7-C8-C9 69°", "relative_energy_kcal_per_mol": 1.42}
{"conformer": "4", "shape": "C1-C2-O3-C4 -180°; C2-O3-C4-C5 174°; O3-C4-C5-C6 173°; C4-C5-C7-C8 52°; C5-C7-C8-C9 63°", "relative_energy_kcal_per_mol": 1.94}
{"conformer": "5", "shape": "C1-C2-O3-C4 -72°; C2-O3-C4-C5 -176°; O3-C4-C5-C6 -65°; C4-C5-C7-C8 62°; C5-C7-C8-C9 146°", "relative_energy_kcal_per_mol": 1.95}

CCOC[C@@](C)(CCNc1ccnnc1)Cc1ccoc1:

{"conformer": "1", "shape": "C1-C2-O3-C4 -179°; C2-O3-C4-C5 -179°; O3-C4-C5-C6 64°; C4-C5-C7-C8 81°; C5-C7-C8-N9 -58°", "relative_energy_kcal_per_mol": 0.00}
{"conformer": "2", "shape": "C1-C2-O3-C4 179°; C2-O3-C4-C5 178°; O3-C4-C5-C6 -70°; C4-C5-C7-C8 53°; C5-C7-C8-N9 -178°", "relative_energy_kcal_per_mol": 0.67}
{"conformer": "3", "shape": "C1-C2-O3-C4 179°; C2-O3-C4-C5 180°; O3-C4-C5-C6 -65°; C4-C5-C7-C8 47°; C5-C7-C8-N9 70°", "relative_energy_kcal_per_mol": 1.05}
{"conformer": "4", "shape": "C1-C2-O3-C4 -178°; C2-O3-C4-C5 -178°; O3-C4-C5-C6 66°; C4-C5-C7-C8 63°; C5-C7-C8-N9 -165°", "relative_energy_kcal_per_mol": 2.33}
{"conformer": "5", "shape": "C1-C2-O3-C4 77°; C2-O3-C4-C5 -180°; O3-C4-C5-C6 -58°; C4-C5-C7-C8 179°; C5-C7-C8-N9 174°", "relative_energy_kcal_per_mol": 3.07}

CCOC[C@@](C)(CCO)[C@@H]1C[C@@](C)(N(C)C#N)CCS1:

{"conformer": "1", "shape": "C1-C2-O3-C4 179°; C2-O3-C4-C5 -178°; O3-C4-C5-C6 64°; C4-C5-C7-C8 -179°; C5-C7-C8-O9 -83°; C5 on C10 equatorial; C13 on C12 equatorial; N14 on C12 axial", "relative_energy_kcal_per_mol": 0.00}
{"conformer": "2", "shape": "C1-C2-O3-C4 180°; C2-O3-C4-C5 180°; O3-C4-C5-C6 -46°; C4-C5-C7-C8 -37°; C5-C7-C8-O9 -61°; C5 on C10 equatorial; C13 on C12 equatorial; N14 on C12 axial; hydrogen bond O9-H···O3 1.95 Å", "relative_energy_kcal_per_mol": 1.63}
{"conformer": "3", "shape": "C1-C2-O3-C4 -81°; C2-O3-C4-C5 178°; O3-C4-C5-C6 56°; C4-C5-C7-C8 173°; C5-C7-C8-O9 173°; C5 on C10 equatorial; C13 on C12 equatorial; N14 on C12 axial", "relative_energy_kcal_per_mol": 4.12}
{"conformer": "4", "shape": "C1-C2-O3-C4 -179°; C2-O3-C4-C5 -176°; O3-C4-C5-C6 -63°; C4-C5-C7-C8 38°; C5-C7-C8-O9 57°; hydrogen bond O9-H···N17 1.99 Å", "relative_energy_kcal_per_mol": 4.70}
{"conformer": "5", "shape": "C1-C2-O3-C4 -74°; C2-O3-C4-C5 -177°; O3-C4-C5-C6 -67°; C4-C5-C7-C8 47°; C5-C7-C8-O9 67°; hydrogen bond O9-H···N17 2.18 Å", "relative_energy_kcal_per_mol": 4.74}